# Bond strengths, calculated (isolated molecules, 298.15 K, some bonds left out, from a machine-learned potential, ±0.6 kcal/mol)

## CCc1ccc2ccc(CC)nc2c1

| bond | radicals formed | bond dissociation enthalpy (kcal/mol) |
| --- | --- | --- |
| C-C | [CH3] + [CH2]c1ccc2ccc(CC)nc2c1 | 77.0 |
| C-C | [CH2]c1ccc2ccc(CC)cc2n1 + [CH3] | 78.5 |
| C-H | C[CH]c1ccc2ccc(CC)nc2c1 + [H] | 86.5 |
| C-H | C[CH]c1ccc2ccc(CC)cc2n1 + [H] | 86.8 |
| C-C | CCc1ccc2cc[c]nc2c1 + [CH2]C | 97.8 |
| C-H | [CH2]Cc1ccc2ccc(CC)nc2c1 + [H] | 101.6 |
| C-H | [CH2]Cc1ccc2ccc(CC)cc2n1 + [H] | 101.8 |
| C-C | [CH2]C + CCc1ccc2cc[c]cc2n1 | 102.5 |
| C-H | CCc1ccc2[c]cc(CC)nc2c1 + [H] | 112.1 |
| C-H | CCc1c[c]c2ccc(CC)nc2c1 + [H] | 112.6 |
| C-H | CCc1ccc2c[c]c(CC)nc2c1 + [H] | 112.7 |
| C-H | CCc1[c]cc2ccc(CC)nc2c1 + [H] | 112.7 |
| C-H | CCc1[c]c2nc(CC)ccc2cc1 + [H] | 114.7 |

## CCc1ccc2ccc(CN)nc2c1

| bond | radicals formed | bond dissociation enthalpy (kcal/mol) |
| --- | --- | --- |
| C-N | [CH2]c1ccc2ccc(CC)cc2n1 + [NH2] | 74.7 |
| C-H | CCc1ccc2ccc([CH]N)nc2c1 + [H] | 75.4 |
| C-C | [CH3] + [CH2]c1ccc2ccc(CN)nc2c1 | 77.0 |
| C-H | C[CH]c1ccc2ccc(CN)nc2c1 + [H] | 87.5 |
| C-C | CCc1ccc2cc[c]nc2c1 + [CH2]N | 91.4 |
| N-H | CCc1ccc2ccc(C[NH])nc2c1 + [H] | 99.6 |
| C-H | [CH2]Cc1ccc2ccc(CN)nc2c1 + [H] | 101.6 |
| C-C | [CH2]C + NCc1ccc2cc[c]cc2n1 | 102.6 |
| C-H | CCc1ccc2[c]cc(CN)nc2c1 + [H] | 112.1 |
| C-H | CCc1c[c]c2ccc(CN)nc2c1 + [H] | 112.6 |
| C-H | CCc1[c]cc2ccc(CN)nc2c1 + [H] | 112.7 |
| C-H | CCc1ccc2c[c]c(CN)nc2c1 + [H] | 112.8 |
| C-H | CCc1[c]c2nc(CN)ccc2cc1 + [H] | 114.7 |

## CCc1ccc2ccc(CO)cc2n1

| bond | radicals formed | bond dissociation enthalpy (kcal/mol) |
| --- | --- | --- |
| C-C | [CH3] + [CH2]c1ccc2ccc(CO)cc2n1 | 78.5 |
| C-O | [CH2]c1ccc2ccc(CC)nc2c1 + [OH] | 81.0 |
| C-H | CCc1ccc2ccc([CH]O)cc2n1 + [H] | 82.7 |
| C-H | C[CH]c1ccc2ccc(CO)cc2n1 + [H] | 86.8 |
| C-C | [CH2]C + OCc1ccc2cc[c]nc2c1 | 98.1 |
| C-C | CCc1ccc2cc[c]cc2n1 + [CH2]O | 99.6 |
| C-H | [CH2]Cc1ccc2ccc(CO)cc2n1 + [H] | 101.7 |
| O-H | CCc1ccc2ccc(C[O])cc2n1 + [H] | 105.4 |
| C-H | CCc1c[c]c2ccc(CO)cc2n1 + [H] | 112.2 |
| C-H | CCc1ccc2[c]cc(CO)cc2n1 + [H] | 112.7 |
| C-H | CCc1[c]cc2ccc(CO)cc2n1 + [H] | 112.8 |
| C-H | CCc1ccc2c[c]c(CO)cc2n1 + [H] | 113.8 |
| C-H | CCc1ccc2ccc(CO)[c]c2n1 + [H] | 114.9 |

## CCc1ccc2ccc(Cl)cc2n1

| bond | radicals formed | bond dissociation enthalpy (kcal/mol) |
| --- | --- | --- |
| C-C | [CH3] + [CH2]c1ccc2ccc(Cl)cc2n1 | 78.7 |
| C-H | C[CH]c1ccc2ccc(Cl)cc2n1 + [H] | 86.8 |
| C-Cl | CCc1ccc2cc[c]cc2n1 + [Cl] | 96.8 |
| C-C | [CH2]C + Clc1ccc2cc[c]nc2c1 | 98.3 |
| C-H | [CH2]Cc1ccc2ccc(Cl)cc2n1 + [H] | 101.8 |
| C-H | CCc1c[c]c2ccc(Cl)cc2n1 + [H] | 112.4 |
| C-H | CCc1[c]cc2ccc(Cl)cc2n1 + [H] | 112.9 |
| C-H | CCc1ccc2[c]cc(Cl)cc2n1 + [H] | 113.0 |
| C-H | CCc1ccc2c[c]c(Cl)cc2n1 + [H] | 114.8 |
| C-H | CCc1ccc2ccc(Cl)[c]c2n1 + [H] | 116.6 |

## CCc1ccc2ccc(Cl)nc2c1

| bond | radicals formed | bond dissociation enthalpy (kcal/mol) |
| --- | --- | --- |
| C-C | [CH3] + [CH2]c1ccc2ccc(Cl)nc2c1 | 77.1 |
| C-Cl | CCc1ccc2cc[c]nc2c1 + [Cl] | 92.4 |
| C-H | [CH2]Cc1ccc2ccc(Cl)nc2c1 + [H] | 101.6 |
| C-C | [CH2]C + Clc1ccc2cc[c]cc2n1 | 102.9 |
| C-H | CCc1ccc2[c]cc(Cl)nc2c1 + [H] | 112.8 |
| C-H | CCc1c[c]c2ccc(Cl)nc2c1 + [H] | 112.9 |
| C-H | CCc1[c]cc2ccc(Cl)nc2c1 + [H] | 112.9 |
| C-H | CCc1ccc2c[c]c(Cl)nc2c1 + [H] | 114.6 |
| C-H | CCc1[c]c2nc(Cl)ccc2cc1 + [H] | 115.1 |

## CCc1ccc2ccc(N(C)C)cc2n1

| bond | radicals formed | bond dissociation enthalpy (kcal/mol) |
| --- | --- | --- |
| C-N | CCc1ccc2ccc([N]C)cc2n1 + [CH3] | 69.5 |
| C-C | [CH3] + [CH2]c1ccc2ccc(N(C)C)cc2n1 | 78.6 |
| C-H | C[CH]c1ccc2ccc(N(C)C)cc2n1 + [H] | 86.9 |
| C-H | [CH2]N(C)c1ccc2ccc(CC)nc2c1 + [H] | 89.9 |
| C-N | CCc1ccc2cc[c]cc2n1 + C[N]C | 95.3 |
| C-C | [CH2]C + CN(C)c1ccc2cc[c]nc2c1 | 97.4 |
| C-H | [CH2]Cc1ccc2ccc(N(C)C)cc2n1 + [H] | 101.6 |
| C-H | CCc1ccc2c[c]c(N(C)C)cc2n1 + [H] | 111.0 |
| C-H | CCc1c[c]c2ccc(N(C)C)cc2n1 + [H] | 111.9 |
| C-H | CCc1ccc2[c]cc(N(C)C)cc2n1 + [H] | 112.4 |
| C-H | CCc1[c]cc2ccc(N(C)C)cc2n1 + [H] | 112.9 |
| C-H | CCc1ccc2ccc(N(C)C)[c]c2n1 + [H] | 114.0 |